Relaxed molecules: calculated positions (Å); atoms in the order of the SMILES, hydrogens last

**C=C/C=C(/N)C(=O)F**

C1: at (-0.836, 0.654, -2.490)
C2: at (-0.809, 0.070, -1.282)
C3: at (0.232, 0.370, -0.326)
C4: at (0.425, -0.090, 0.934)
N5: at (1.474, 0.346, 1.738)
C6: at (-0.430, -1.057, 1.651)
O7: at (-0.174, -1.547, 2.703)
F8: at (-1.572, -1.367, 1.024)
H9: at (-0.080, 1.371, -2.784)
H10: at (-1.613, 0.427, -3.202)
H11: at (-1.579, -0.637, -1.019)
H12: at (0.982, 1.073, -0.679)
H13: at (2.283, 0.673, 1.240)
H14: at (1.695, -0.284, 2.491)

Angles: C1–C2–C3 121°, C2–C3–C4 130°, C3–C4–N5 123°, C3–C4–C6 126°, N5–C4–C6 111°, C4–C6–O7 125°, C4–C6–F8 115°, O7–C6–F8 120°

**CC(=O)CCC(=C=O)C(C)C**

C1: at (4.114, -1.066, -0.550)
C2: at (2.986, -0.072, -0.447)
O3: at (3.146, 1.106, -0.678)
C4: at (1.638, -0.630, -0.043)
C5: at (0.532, 0.408, -0.086)
C6: at (-0.811, -0.121, 0.356)
C7: at (-0.958, -1.396, 0.638)
O8: at (-1.084, -2.530, 0.894)
C9: at (-1.994, 0.820, 0.484)
C10: at (-3.215, 0.131, 1.079)
C11: at (-2.340, 1.453, -0.861)
H12: at (5.054, -0.544, -0.700)
H13: at (3.928, -1.734, -1.392)
H14: at (4.163, -1.684, 0.346)
H15: at (1.743, -1.048, 0.964)
H16: at (1.411, -1.479, -0.694)
H17: at (0.807, 1.252, 0.549)
H18: at (0.460, 0.807, -1.099)
H19: at (-1.685, 1.619, 1.166)
H20: at (-2.998, -0.292, 2.060)
H21: at (-3.558, -0.676, 0.428)
H22: at (-4.034, 0.840, 1.188)
H23: at (-3.156, 2.166, -0.744)
H24: at (-1.491, 1.984, -1.289)
H25: at (-2.655, 0.685, -1.569)

Angles: C1–C2–O3 122°, C1–C2–C4 116°, O3–C2–C4 122°, C2–C4–C5 113°, C4–C5–C6 114°, C5–C6–C7 120°, C5–C6–C9 120°, C7–C6–C9 120°, C6–C7–O8 180°, C6–C9–C10 112°, C6–C9–C11 111°, C10–C9–C11 110°

**FC(F)[C@H]1CC[C@@H](Br)C1**

F1: at (2.384, 1.532, -0.747)
C2: at (1.039, 1.611, -0.550)
F3: at (0.562, 2.504, -1.461)
C4: at (0.411, 0.262, -0.764)
C5: at (0.972, -0.783, 0.226)
C6: at (-0.251, -1.567, 0.701)
C7: at (-1.357, -0.528, 0.727)
Br8: at (-1.161, 0.607, 2.321)
C9: at (-1.118, 0.290, -0.535)
H10: at (0.867, 2.021, 0.445)
H11: at (0.634, -0.016, -1.793)
H12: at (1.436, -0.280, 1.073)
H13: at (1.728, -1.416, -0.232)
H14: at (-0.109, -2.069, 1.655)
H15: at (-0.529, -2.320, -0.043)
H16: at (-2.361, -0.931, 0.812)
H17: at (-1.622, -0.213, -1.361)
H18: at (-1.524, 1.297, -0.474)

Angles: F1–C2–F3 107°, F1–C2–C4 110°, F3–C2–C4 110°, C2–C4–C5 111°, C2–C4–C9 112°, C5–C4–C9 106°, C4–C5–C6 105°, C5–C6–C7 104°, C6–C7–Br8 110°, C6–C7–C9 104°, Br8–C7–C9 110°, C4–C9–C7 106°

**Cc1ccc(C(=O)CCO)cc1**

C1: at (0.328, 1.030, -4.078)
C2: at (0.121, 0.697, -2.629)
C3: at (-1.064, 1.064, -1.981)
C4: at (-1.269, 0.763, -0.646)
C5: at (-0.288, 0.084, 0.083)
C6: at (-0.547, -0.224, 1.516)
O7: at (-1.587, 0.129, 2.046)
C8: at (0.499, -0.980, 2.304)
C9: at (0.032, -1.309, 3.710)
O10: at (-0.186, -0.148, 4.486)
C11: at (0.896, -0.283, -0.555)
C12: at (1.094, 0.024, -1.897)
H13: at (0.279, 2.108, -4.239)
H14: at (1.296, 0.679, -4.428)
H15: at (-0.444, 0.572, -4.694)
H16: at (-1.830, 1.590, -2.535)
H17: at (-2.182, 1.046, -0.143)
H18: at (0.756, -1.897, 1.766)
H19: at (1.406, -0.372, 2.348)
H20: at (-0.874, -1.919, 3.662)
H21: at (0.800, -1.885, 4.223)
H22: at (-0.930, 0.301, 4.076)
H23: at (1.671, -0.805, -0.013)
H24: at (2.019, -0.265, -2.380)

Angles: C1–C2–C3 120°, C1–C2–C12 121°, C3–C2–C12 118°, C2–C3–C4 121°, C3–C4–C5 120°, C4–C5–C6 119°, C4–C5–C11 119°, C6–C5–C11 122°, C5–C6–O7 120°, C5–C6–C8 119°, O7–C6–C8 121°, C6–C8–C9 112°, C8–C9–O10 112°, C5–C11–C12 120°, C2–C12–C11 121°